Relaxed molecules, calculated positions (Å). Atoms in the order of the SMILES, hydrogens last

CC(=O)[C@@H]1CCC=C[C@@H]1[S@@](C)=O

C1: at (2.468, -1.144, -0.845)
C2: at (0.975, -1.269, -0.752)
O3: at (0.421, -2.349, -0.755)
C4: at (0.122, -0.002, -0.774)
C5: at (0.833, 1.327, -0.541)
C6: at (-0.109, 2.486, -0.852)
C7: at (-1.472, 2.284, -0.262)
C8: at (-1.913, 1.106, 0.186)
C9: at (-1.095, -0.147, 0.141)
S10: at (-0.531, -0.539, 1.880)
C11: at (-1.186, -2.208, 1.978)
O12: at (0.954, -0.669, 1.837)
H13: at (2.743, -0.654, -1.779)
H14: at (2.908, -2.135, -0.807)
H15: at (2.836, -0.536, -0.021)
H16: at (-0.285, 0.015, -1.795)
H17: at (1.719, 1.398, -1.172)
H18: at (1.168, 1.378, 0.495)
H19: at (-0.207, 2.609, -1.935)
H20: at (0.313, 3.421, -0.481)
H21: at (-2.130, 3.142, -0.212)
H22: at (-2.905, 1.034, 0.617)
H23: at (-1.695, -0.996, -0.180)
H24: at (-2.272, -2.158, 1.898)
H25: at (-0.755, -2.804, 1.178)
H26: at (-0.903, -2.593, 2.954)

Bonds of each atom but hydrogen, with their lengths:
C1: C2 1.501, H13 1.090, H14 1.085, H15 1.088
C2: C1 1.501, O3 1.214, C4 1.528
O3: C2 1.214
C4: C2 1.528, C5 1.525, C9 1.529, H16 1.099
C5: C4 1.525, C6 1.526, H17 1.090, H18 1.090
C6: C5 1.526, C7 1.499, H19 1.094, H20 1.091
C7: C6 1.499, C8 1.335, H21 1.082
C8: C7 1.335, C9 1.497, H22 1.084
C9: C4 1.529, C8 1.497, S10 1.870, H23 1.088
S10: C9 1.870, C11 1.796, O12 1.491
C11: S10 1.796, H24 1.090, H25 1.087, H26 1.087
O12: S10 1.491

CC(=O)NCC(=N)Br

C1: at (0.644, -1.584, -1.745)
C2: at (0.789, -0.462, -0.749)
O3: at (1.622, 0.414, -0.866)
N4: at (-0.080, -0.492, 0.309)
C5: at (0.014, 0.470, 1.372)
C6: at (-0.908, 1.655, 1.177)
N7: at (-1.660, 1.927, 0.214)
Br8: at (-0.840, 2.848, 2.662)
H9: at (1.555, -2.177, -1.728)
H10: at (-0.208, -2.229, -1.542)
H11: at (0.544, -1.154, -2.738)
H12: at (-0.722, -1.257, 0.392)
H13: at (1.036, 0.845, 1.416)
H14: at (-0.219, 0.002, 2.327)
H15: at (-1.569, 1.199, -0.497)

Bonds of each atom but hydrogen, with their lengths:
C1: C2 1.507, H9 1.087, H10 1.088, H11 1.087
C2: C1 1.507, O3 1.214, N4 1.369
O3: C2 1.214
N4: C2 1.369, C5 1.437, H12 1.002
C5: N4 1.437, C6 1.514, H13 1.090, H14 1.089
C6: C5 1.514, N7 1.252, Br8 1.906
N7: C6 1.252, H15 1.022
Br8: C6 1.906

C=Cc1cccc(P(C)C)c1

C1: at (-3.119, -0.681, -2.470)
C2: at (-2.954, -1.103, -1.213)
C3: at (-1.819, -0.797, -0.332)
C4: at (-1.877, -1.183, 1.006)
C5: at (-0.826, -0.909, 1.876)
C6: at (0.304, -0.250, 1.415)
C7: at (0.395, 0.142, 0.074)
P8: at (1.855, 0.998, -0.629)
C9: at (3.208, -0.079, -0.004)
C10: at (2.032, 2.387, 0.563)
C11: at (-0.667, -0.137, -0.781)
H12: at (-3.995, -0.965, -3.033)
H13: at (-2.399, -0.046, -2.967)
H14: at (-3.723, -1.725, -0.771)
H15: at (-2.757, -1.701, 1.368)
H16: at (-0.891, -1.214, 2.912)
H17: at (1.116, -0.048, 2.100)
H18: at (4.164, 0.384, -0.251)
H19: at (3.161, -0.230, 1.075)
H20: at (3.160, -1.047, -0.500)
H21: at (1.226, 3.102, 0.410)
H22: at (2.016, 2.051, 1.601)
H23: at (2.978, 2.894, 0.372)
H24: at (-0.584, 0.159, -1.820)

Bonds of each atom but hydrogen, with their lengths:
C1: C2 1.336, H12 1.079, H13 1.081
C2: C1 1.336, C3 1.469, H14 1.083
C3: C2 1.469, C4 1.394, C11 1.402
C4: C3 1.394, C5 1.392, H15 1.083
C5: C4 1.392, C6 1.387, H16 1.082
C6: C5 1.387, C7 1.400, H17 1.081
C7: C6 1.400, P8 1.833, C11 1.392
P8: C7 1.833, C9 1.839, C10 1.839
C9: P8 1.839, H18 1.091, H19 1.091, H20 1.089
C10: P8 1.839, H21 1.088, H22 1.091, H23 1.090
C11: C3 1.402, C7 1.392, H24 1.084

Sc1cccc(/C=C\Cl)c1

S1: at (1.529, 0.381, -3.023)
C2: at (1.011, 0.545, -1.346)
C3: at (1.528, 1.614, -0.614)
C4: at (1.163, 1.772, 0.717)
C5: at (0.286, 0.879, 1.315)
C6: at (-0.257, -0.184, 0.584)
C7: at (-1.182, -1.078, 1.286)
C8: at (-2.126, -1.909, 0.833)
Cl9: at (-2.553, -2.178, -0.816)
C10: at (0.124, -0.349, -0.751)
H11: at (0.802, -0.706, -3.300)
H12: at (2.212, 2.310, -1.081)
H13: at (1.569, 2.595, 1.287)
H14: at (0.010, 1.006, 2.352)
H15: at (-1.119, -1.038, 2.367)
H16: at (-2.735, -2.482, 1.512)
H17: at (-0.261, -1.178, -1.323)

Bonds of each atom but hydrogen, with their lengths:
S1: C2 1.763, H11 1.337
C2: S1 1.763, C3 1.395, C10 1.393
C3: C2 1.395, C4 1.389, H12 1.082
C4: C3 1.389, C5 1.387, H13 1.080
C5: C4 1.387, C6 1.400, H14 1.081
C6: C5 1.400, C7 1.465, C10 1.398
C7: C6 1.465, C8 1.337, H15 1.084
C8: C7 1.337, Cl9 1.724, H16 1.077
Cl9: C8 1.724
C10: C2 1.393, C6 1.398, H17 1.078

O=C(O)[C@H]1CC[C@H](CF)CC1

O1: at (-0.016, -0.436, -3.515)
C2: at (-0.180, -1.162, -2.569)
O3: at (-0.700, -2.402, -2.693)
C4: at (0.124, -0.826, -1.133)
C5: at (0.996, 0.418, -1.029)
C6: at (1.268, 0.773, 0.427)
C7: at (-0.031, 0.961, 1.208)
C8: at (0.280, 1.294, 2.647)
F9: at (-0.892, 1.538, 3.354)
C10: at (-0.905, -0.283, 1.097)
C11: at (-1.186, -0.642, -0.356)
H12: at (-0.888, -2.523, -3.633)
H13: at (0.648, -1.687, -0.707)
H14: at (0.484, 1.245, -1.525)
H15: at (1.931, 0.264, -1.567)
H16: at (1.853, -0.027, 0.895)
H17: at (1.875, 1.679, 0.479)
H18: at (-0.575, 1.809, 0.778)
H19: at (0.899, 2.188, 2.724)
H20: at (0.788, 0.461, 3.138)
H21: at (-1.840, -0.131, 1.636)
H22: at (-0.388, -1.120, 1.583)
H23: at (-1.785, -1.550, -0.416)
H24: at (-1.762, 0.160, -0.827)

Bonds of each atom but hydrogen, with their lengths:
O1: C2 1.204
C2: O1 1.204, O3 1.350, C4 1.506
O3: C2 1.350, H12 0.966
C4: C2 1.506, C5 1.523, C11 1.534, H13 1.094
C5: C4 1.523, C6 1.523, H14 1.092, H15 1.090
C6: C5 1.523, C7 1.527, H16 1.096, H17 1.092
C7: C6 1.527, C8 1.509, C10 1.524, H18 1.095
C8: C7 1.509, F9 1.390, H19 1.090, H20 1.092
F9: C8 1.390
C10: C7 1.524, C11 1.523, H21 1.090, H22 1.097
C11: C4 1.534, C10 1.523, H23 1.089, H24 1.094

C=CCS/C=C/B(O)O

C1: at (-2.181, 1.904, -0.335)
C2: at (-2.405, 0.888, 0.498)
C3: at (-2.423, -0.538, 0.067)
S4: at (-1.116, -1.522, 0.859)
C5: at (0.299, -0.749, 0.206)
C6: at (1.558, -1.159, 0.432)
B7: at (2.758, -0.406, -0.193)
O8: at (2.526, 0.674, -0.995)
O9: at (4.063, -0.771, 0.010)
H10: at (-2.011, 1.735, -1.390)
H11: at (-2.163, 2.925, 0.016)
H12: at (-2.559, 1.073, 1.554)
H13: at (-2.331, -0.627, -1.015)
H14: at (-3.344, -1.034, 0.372)
H15: at (0.110, 0.124, -0.408)
H16: at (1.712, -2.031, 1.061)
H17: at (3.346, 1.046, -1.323)
H18: at (4.156, -1.533, 0.581)

Bonds of each atom but hydrogen, with their lengths:
C1: C2 1.333, H10 1.082, H11 1.080
C2: C1 1.333, C3 1.490, H12 1.083
C3: C2 1.490, S4 1.818, H13 1.090, H14 1.090
S4: C3 1.818, C5 1.740
C5: S4 1.740, C6 1.343, H15 1.084
C6: C5 1.343, B7 1.548, H16 1.086
B7: C6 1.548, O8 1.365, O9 1.370
O8: B7 1.365, H17 0.958
O9: B7 1.370, H18 0.957